Electron affinities of radicals, calculated (gas phase, 298.15 K, ±0.02 eV)

{"radical": "[C]#CCO[SiH2]C(C)=O", "anion": "[C-]#CCO[SiH2]C(C)=O", "electron_affinity_ev": 3.725}
{"radical": "C#CCO[SiH2]C([CH2])=O", "anion": "C#CCO[SiH2]C([CH2-])=O", "electron_affinity_ev": 2.458}